## Computed bonds broken and formed (isolated molecules, 298.15 K, bond dissociation enthalpies in kJ/mol, ±2 kJ/mol)

CCCCCC(=O)OC + BrBr -> Br + CCCC(Br)CC(=O)OC; broken H-C in CCCCCC(=O)OC 417, Br-Br in BrBr 192; formed H-Br in Br 365, C-Br in CCCC(Br)CC(=O)OC 300; ΔH 609 - 665 = -56 kJ/mol